## Geometry (calculated, isolated molecules, Å, at the energy minimum)

### CS(=O)(=O)c1cc(S)cc(C2CC2)c1, C10H12O2S2

Rotational constants (GHz): 0.702, 0.373, 0.263

26
CS(=O)(=O)c1cc(S)cc(C2CC2)c1 C10H12O2S2
C 1.15 -0.08 -0.86
S 0.59 3.66 0.57
H 3.72 -0.92 0.26
C -2.29 -0.68 0.53
C -0.79 1.34 0.49
C 3.31 -1.71 -0.35
C 1.39 1.26 -0.55
H -2.34 -1.71 0.22
C -3.60 0.08 0.52
H -3.55 1.12 0.26
H -4.47 -0.45 0.17
O 1.78 -2.06 -2.41
H 2.31 1.72 -0.86
H -0.20 -1.74 -0.80
S 2.40 -1.00 -1.69
H -3.46 -1.16 2.36
H -1.54 1.91 1.02
H 2.65 -2.36 0.22
O 3.27 -0.07 -2.35
C -1.03 -0.00 0.17
H 1.78 3.84 -0.02
H 4.11 -2.30 -0.81
C 0.40 1.97 0.13
H -2.55 0.41 2.45
C -3.00 -0.35 1.83
C -0.04 -0.71 -0.51

### CSc1cc(-c2ccccc2)cc(N(C)C)c1, C15H17NS

Rotational constants (GHz): 0.495, 0.292, 0.190

34
CSc1cc(-c2ccccc2)cc(N(C)C)c1 C15H17NS
H 2.66 2.47 2.78
C -0.24 -0.43 -0.25
C -3.54 -2.28 -0.30
C 2.12 0.00 -0.37
H 2.82 -1.05 -3.08
C -0.36 0.51 0.77
C -2.76 -2.05 -2.56
C -1.63 -1.38 -2.10
C -3.71 -2.50 -1.66
C 2.00 0.94 0.65
H -1.33 1.80 2.93
C -0.67 2.61 2.61
C 1.75 3.01 2.53
C 3.49 -1.43 -2.32
H -1.34 0.71 1.17
H -4.27 -2.64 0.41
H 3.12 -2.37 -1.92
H 2.89 1.47 0.97
H -4.59 -3.03 -2.02
H 1.96 3.64 1.65
H -2.26 -1.46 1.22
H 1.08 -1.43 -1.61
H 1.50 3.65 3.37
C 0.77 1.20 1.25
S 3.75 -0.23 -1.01
N 0.65 2.10 2.30
H 4.47 -1.59 -2.76
H -0.58 3.30 3.44
H -0.90 -1.01 -2.81
C -2.41 -1.61 0.16
H -1.13 3.12 1.77
C -1.44 -1.14 -0.74
C 1.01 -0.69 -0.83
H -2.89 -2.22 -3.62

### CSc1cc(C#N)cc(-c2ccccc2)c1, C14H11NS

Rotational constants (GHz): 0.714, 0.280, 0.207

27
CSc1cc(C#N)cc(-c2ccccc2)c1 C14H11NS
H -2.08 -0.61 -2.92
N -3.63 2.36 -2.13
C -2.78 1.66 -1.77
C 0.81 0.59 1.44
S -0.05 -2.75 -2.40
H 0.92 2.69 1.00
C 1.93 2.23 2.83
C -1.00 1.12 -0.20
C -1.19 -2.81 -3.78
H 1.07 -1.56 -0.15
C 1.20 -0.40 2.34
H -1.23 2.02 0.35
H 2.22 -0.87 4.16
H -1.04 -1.97 -4.46
H 2.89 1.47 4.60
H 0.89 -1.43 2.17
H -2.22 -2.84 -3.44
H -0.96 -3.73 -4.31
C 1.19 1.91 1.70
C -1.73 0.79 -1.33
C 2.31 1.23 3.72
C 0.02 0.26 0.24
C -0.48 -1.24 -1.61
C 1.94 -0.09 3.47
C 0.27 -0.91 -0.47
C -1.48 -0.39 -2.04
H 2.22 3.25 3.01